## Computed binding of pairs of molecules (isolated molecules, best geometry found, against the relaxed molecules far apart, from a machine-learned potential, ±0.4 kJ/mol)

pair                                             binding energy (kJ/mol)
methanethiol, CS with 2-pyridone, O=c1cccc[nH]1  28.3
COC/C=N/O with hydrogen cyanide, C#N             21.0
O=C(CF)NO with toluene, Cc1ccccc1                23.9